# Binding of pairs of molecules (calculated, isolated molecules, best geometry found, against the relaxed molecules far apart, machine-learned potential, ±0.4 kJ/mol)

| pair | energy gained on contact (kJ/mol) |
| --- | --- |
| C=CC(Cl)Cl with acetylene (C#C) | 12 |
| [C-]#[N+]CBr with chloromethane (CCl) | 16 |
| chlorobenzene (Clc1ccccc1) with dimethyl disulfide (CSSC) | 16 |
| FCO[SiH3] with chlorobenzene (Clc1ccccc1) | 17 |
| C#C[C@@H](Br)CCl with chlorobenzene (Clc1ccccc1) | 21 |
| FC[C@@H]1C=N1 with chlorobenzene (Clc1ccccc1) | 22 |
| C/C(O)=C/CF with hydrogen cyanide (C#N) | 22 |
| O=[N+]([O-])N1CC1 with benzene (c1ccccc1) | 24 |
| CC[C@@H](S)Br with aniline (Nc1ccccc1) | 25 |
| C=CCCC=O with toluene (Cc1ccccc1) | 26 |
| C[C@@H]1CCO1 with hydrogen bromide (Br) | 34 |
| O/C=C/[SiH3] with tetrahydrofuran (C1CCOC1) | 40 |

13
C=CC(Cl)Cl and C#C, energy gained on contact 12 kJ/mol
C 1.377 0.584 -1.005
C 1.400 -0.691 -0.625
C 0.525 -1.196 0.464
Cl 1.495 -1.917 1.767
Cl -0.615 -2.413 -0.173
H 2.017 0.938 -1.798
H 0.711 1.295 -0.536
H 2.051 -1.421 -1.088
H -0.076 -0.410 0.907
C -2.118 1.800 0.853
C -2.325 0.820 0.185
H -1.948 2.665 1.446
H -2.493 -0.054 -0.397

11
[C-]#[N+]CBr and CCl, energy gained on contact 16 kJ/mol
C 0.665 1.014 -1.613
N -0.101 0.128 -1.608
C -1.025 -0.931 -1.566
Br -0.238 -2.574 -2.221
H -1.872 -0.710 -2.204
H -1.327 -1.108 -0.541
C 0.862 0.968 1.955
Cl -0.074 -0.549 1.893
H 1.241 1.174 0.961
H 0.198 1.758 2.285
H 1.672 0.829 2.660

22
Clc1ccccc1 and CSSC, energy gained on contact 16 kJ/mol
Cl -1.606 -1.554 2.534
C -0.293 -0.473 2.184
C 0.852 -0.971 1.578
C 1.898 -0.098 1.301
C 1.795 1.250 1.626
C 0.638 1.730 2.230
C -0.417 0.870 2.513
H 0.915 -2.018 1.324
H 2.790 -0.474 0.822
H 2.609 1.924 1.403
H 0.550 2.778 2.479
H -1.322 1.228 2.981
C -2.104 0.032 -1.026
S -0.540 0.846 -1.427
S 0.652 -0.716 -1.936
C 0.258 -0.960 -3.684
H -2.772 0.817 -0.675
H -2.534 -0.438 -1.906
H -1.955 -0.699 -0.236
H 0.908 -1.761 -4.035
H -0.779 -1.261 -3.808
H 0.457 -0.052 -4.245